Reaction energies, calculated (isolated molecules, 298.15 K, ±0.6 kcal/mol)

{"reaction": "CSC1=CCC1 + hydrogen peroxide, OO → CS(=O)C1=CCC1 + water, O", "type": "oxidation of the sulfur atom with hydrogen peroxide", "delta_h_kcal_per_mol": -46.6, "gibbs_energy_of_reaction_kcal_per_mol": -45.4}
{"reaction": "CSC1=CCC1 + water, O → CSC1(O)CCC1", "type": "addition of water to the C=C bond", "delta_h_kcal_per_mol": -14.8, "gibbs_energy_of_reaction_kcal_per_mol": -3.2}
{"reaction": "CSC1=CCC1 + hydrogen bromide, Br → CSC1(Br)CCC1", "type": "addition of hydrogen bromide to the C=C bond", "delta_h_kcal_per_mol": -18.2, "gibbs_energy_of_reaction_kcal_per_mol": -7.0}
{"reaction": "CSC1=CCC1 + hydrogen chloride, Cl → CSC1CCC1Cl", "type": "addition of hydrogen chloride to the C=C bond", "delta_h_kcal_per_mol": -16.7, "gibbs_energy_of_reaction_kcal_per_mol": -6.1}
{"reaction": "CC(=O)Oc1ccc(O)cc1[N+](=O)[O-] + chlorine, ClCl → O=C(CCl)Oc1ccc(O)cc1[N+](=O)[O-] + hydrogen chloride, Cl", "type": "chlorination of a saturated carbon", "delta_h_kcal_per_mol": -22.5, "gibbs_energy_of_reaction_kcal_per_mol": -21.6}
{"reaction": "CC(=O)Oc1ccc(O)cc1[N+](=O)[O-] + chlorine, ClCl → CC(=O)Oc1ccc(O)c(Cl)c1[N+](=O)[O-] + hydrogen chloride, Cl", "type": "chlorination of the aromatic ring", "delta_h_kcal_per_mol": -25.3, "gibbs_energy_of_reaction_kcal_per_mol": -25.0}
{"reaction": "CC(=O)Oc1ccc(O)cc1[N+](=O)[O-] + chlorine, ClCl → CC(=O)Oc1cc(Cl)c(O)cc1[N+](=O)[O-] + hydrogen chloride, Cl", "type": "chlorination of the aromatic ring", "delta_h_kcal_per_mol": -29.2, "gibbs_energy_of_reaction_kcal_per_mol": -28.5}
{"reaction": "CC(=O)Oc1ccc(O)cc1[N+](=O)[O-] + methane, C → ethane, CC + O=COc1ccc(O)cc1[N+](=O)[O-]", "type": "exchange of groups with methane", "delta_h_kcal_per_mol": 11.3, "gibbs_energy_of_reaction_kcal_per_mol": 10.7}
{"reaction": "COC(=O)C(O)N(C)C + water, O → CN(C)C(O)C(=O)O + methanol, CO", "type": "hydrolysis of the C(=O)-O bond", "delta_h_kcal_per_mol": 3.6, "gibbs_energy_of_reaction_kcal_per_mol": 2.9}
{"reaction": "COC(=O)C(O)N(C)C + methane, C → CN(C)CO + methyl acetate, COC(C)=O", "type": "exchange of groups with methane", "delta_h_kcal_per_mol": 3.9, "gibbs_energy_of_reaction_kcal_per_mol": 0.9}
{"reaction": "COC(=O)C(O)N(C)C → COC(=O)C(=O)N(C)C + hydrogen, [H][H]", "type": "loss of hydrogen from the alcohol", "delta_h_kcal_per_mol": 7.3, "gibbs_energy_of_reaction_kcal_per_mol": -2.7}
{"reaction": "COC(=O)C(O)N(C)C + chlorine, ClCl → COC(=O)C(O)N(C)CCl + hydrogen chloride, Cl", "type": "chlorination of a saturated carbon", "delta_h_kcal_per_mol": -33.0, "gibbs_energy_of_reaction_kcal_per_mol": -32.1}